**Calculated bonds broken and formed (isolated molecules, 298.15 K, bond dissociation enthalpies in kJ/mol, machine-learned potential, ±3 kJ/mol)**

O=CCOC(=O)c1cccc(C(=O)O)c1 + ammonia, N -> NCC=O + O=C(O)c1cccc(C(=O)O)c1: ΔH -7.4 kJ/mol
  broken: C-O in O=CCOC(=O)c1cccc(C(=O)O)c1 336.2, N-H in ammonia, N 448.6
  formed: C-N in NCC=O 331.9, O-H in O=C(O)c1cccc(C(=O)O)c1 460.3

O=CCOC(=O)c1cccc(C2CC2)c1 + hydrogen peroxide, OO -> O=C(OCO)c1cccc(C2CC2)c1 + formic acid, O=CO: ΔH -330.4 kJ/mol
  broken: C-C in O=CCOC(=O)c1cccc(C2CC2)c1 336.1, O-O in hydrogen peroxide, OO 209.5
  formed: C-O in O=C(OCO)c1cccc(C2CC2)c1 419.2, C-O in formic acid, O=CO 456.8

O=CCOC(=O)c1cccc(CO)c1 + hydrogen fluoride, F -> O=CF + COC(=O)c1cccc(CO)c1: ΔH -12.3 kJ/mol
  broken: C-C in O=CCOC(=O)c1cccc(CO)c1 336.6, F-H in hydrogen fluoride, F 570.3
  formed: C-F in O=CF 504.0, C-H in COC(=O)c1cccc(CO)c1 415.2

O=CCOC(=O)c1cccc(Cl)c1 + hydrogen, [H][H] -> COC(=O)c1cccc(Cl)c1 + formaldehyde, C=O: ΔH -11.9 kJ/mol
  broken: C-C in O=CCOC(=O)c1cccc(Cl)c1 337.0, H-H in hydrogen, [H][H] 435.4
  formed: C-H in COC(=O)c1cccc(Cl)c1 415.8, C-H in formaldehyde, C=O 368.5

O=Cc1cccc(C(=O)OCCl)c1 + hydrogen chloride, Cl -> O=Cc1cccc(C(=O)OC(Cl)Cl)c1 + hydrogen, [H][H]: ΔH 79.2 kJ/mol
  broken: C-H in O=Cc1cccc(C(=O)OCCl)c1 411.3, Cl-H in hydrogen chloride, Cl 431.1
  formed: C-Cl in O=Cc1cccc(C(=O)OC(Cl)Cl)c1 327.8, H-H in hydrogen, [H][H] 435.4

O=Cc1cccc(C(=O)OCS)c1 + ammonia, N -> NCS + O=Cc1cccc(C(=O)O)c1: ΔH -0.6 kJ/mol
  broken: C-O in O=Cc1cccc(C(=O)OCS)c1 351.0, N-H in ammonia, N 448.6
  formed: C-N in NCS 339.2, O-H in O=Cc1cccc(C(=O)O)c1 461.0

O=Cc1cccc(C(=O)OCc2ccccc2)c1 + chlorine, ClCl -> O=CCl + O=C(OCc1ccccc1)c1cccc(Cl)c1: ΔH -95.5 kJ/mol
  broken: C-C in O=Cc1cccc(C(=O)OCc2ccccc2)c1 414.1, Cl-Cl in chlorine, ClCl 242.0
  formed: C-Cl in O=CCl 347.1, C-Cl in O=C(OCc1ccccc1)c1cccc(Cl)c1 404.5

Brc1cccc(C=CCc2ccccc2)c1 + hydrogen, [H][H] -> C=Cc1cccc(Br)c1 + toluene, Cc1ccccc1: ΔH -29.8 kJ/mol
  broken: C-C in Brc1cccc(C=CCc2ccccc2)c1 374.1, H-H in hydrogen, [H][H] 435.4
  formed: C-H in C=Cc1cccc(Br)c1 464.6, C-H in toluene, Cc1ccccc1 374.7